Computed reaction energies (gas phase, 298.15 K, from a machine-learned potential, ±3 kJ/mol)

reaction	ΔH (kJ/mol)	Gibbs energy of reaction (kJ/mol)
CC(=O)C(C)CC(=O)O + chlorine, ClCl ⇌ CC(CC(=O)O)C(=O)CCl + hydrogen chloride, Cl	-106	-103
CC(=O)C(C)CC(=O)O + hydroxylamine, NO ⇌ CC(=NO)C(C)CC(=O)O + water, O	-41	-34
CC(=O)C(C)CC(=O)O + methylamine, CN ⇌ CN=C(C)C(C)CC(=O)O + water, O	-4	4
CC(=O)C(C)CC(=O)O + hydrogen cyanide, C#N ⇌ CC(CC(=O)O)C(C)(O)C#N	-41	11
C#CCNc1cccc([N+](=O)[O-])c1 + nitric acid, O[N+](=O)[O-] ⇌ C#CCNc1cc([N+](=O)[O-])cc([N+](=O)[O-])c1 + water, O	-118	-112
C#CCNc1cccc([N+](=O)[O-])c1 + methane, C ⇌ acetylene, C#C + CCNc1cccc([N+](=O)[O-])c1	17	16
C#CCNc1cccc([N+](=O)[O-])c1 + 3 hydrogen, [H][H] ⇌ C#CCNc1cccc(N)c1 + 2 water, O	-455	-442
C#CCNc1cccc([N+](=O)[O-])c1 + methane, C ⇌ propyne, C#CC + CNc1cccc([N+](=O)[O-])c1	4	-3